A distorted molecule, computed positions (Å) and forces (eV/Å, ±0.009). Atoms in the order of the SMILES, hydrogens last

CS(=O)(=O)C(O)(O)Cc1ccc([N+](=O)[O-])cc1

Energy above the relaxed shape: 0.698 eV

28
positions, forces
C -0.194 2.322 -0.395 0.026 0.010 -0.023
S 0.010 1.627 -2.004 0.034 0.045 0.005
O 0.656 2.615 -2.839 -0.009 -0.019 0.017
O -1.231 1.043 -2.420 -0.022 -0.017 -0.007
C 1.305 0.308 -1.849 0.020 -0.006 -0.015
O 2.232 0.726 -0.892 0.016 0.022 0.002
O 1.853 0.205 -3.112 -0.011 0.024 -0.017
C 0.727 -1.041 -1.458 0.046 -0.004 -0.006
C 0.089 -1.086 -0.097 -0.147 -0.014 0.432
C -1.302 -1.083 0.023 0.005 -0.001 -0.031
C -1.908 -1.103 1.272 0.361 -0.006 0.023
C -1.101 -1.130 2.397 2.356 -0.060 1.203
N -1.732 -1.146 3.723 -0.351 0.011 -0.070
O -2.953 -1.123 3.768 -0.036 -0.004 0.084
O -0.997 -1.178 4.699 -0.008 -0.002 0.030
C 0.354 -1.149 2.423 -6.266 0.312 -9.648
C 0.872 -1.125 1.059 0.250 -0.070 2.538
H 0.743 2.755 -0.066 -0.007 -0.004 -0.002
H -0.536 1.548 0.285 -0.011 -0.016 0.018
H -0.957 3.087 -0.522 -0.007 0.005 0.001
H 2.836 1.339 -1.323 -0.017 -0.009 0.003
H 1.807 1.080 -3.531 0.004 -0.029 0.017
H 1.565 -1.737 -1.513 -0.008 0.006 -0.001
H 0.006 -1.312 -2.226 0.010 0.001 0.035
H -1.912 -1.044 -0.869 -0.002 0.000 0.006
H -2.982 -1.098 1.383 0.060 0.000 0.065
H 0.872 -1.174 3.218 3.668 -0.177 5.559
H 1.949 -1.130 0.972 0.050 0.003 -0.216